# Conformers, computed (isolated molecules, atoms numbered as in the SMILES, hydrogens last, machine-learned potential, ±0.4 kJ/mol)

## CC(C)(C)S[C@@H]1CCO[C@H]1NC(=O)Nc1ccccc1N

| conformer | shape | relative energy (kJ/mol) |
| --- | --- | --- |
| 1 | C1-C2-S5-C6 -179°; C2-S5-C6-C7 -122°; O9-C10-N11-C12 62°; C10-N11-C12-O13 10°; N11-C12-N14-C15 21° | 0.00 |
| 2 | C1-C2-S5-C6 175°; C2-S5-C6-C7 -112°; O9-C10-N11-C12 -168°; C10-N11-C12-O13 -9°; N11-C12-N14-C15 30° | 1.19 |
| 3 | C1-C2-S5-C6 -50°; C2-S5-C6-C7 -78°; O9-C10-N11-C12 65°; C10-N11-C12-O13 4°; N11-C12-N14-C15 34° | 7.02 |
| 4 | C1-C2-S5-C6 54°; C2-S5-C6-C7 -161°; O9-C10-N11-C12 -164°; C10-N11-C12-O13 -15°; N11-C12-N14-C15 169° | 7.34 |
| 5 | C1-C2-S5-C6 -67°; C2-S5-C6-C7 -147°; O9-C10-N11-C12 62°; C10-N11-C12-O13 16°; N11-C12-N14-C15 -170° | 12.02 |

## CC(C)(C)Sc1cnc(CS[C@@H]2N[C@@H]3COS[C@@]3(C)[C@H]2O)cn1

| conformer | shape | relative energy (kJ/mol) |
| --- | --- | --- |
| 1 | C1-C2-S5-C6 178°; C2-S5-C6-C7 -176°; N8-C9-C10-S11 93°; C9-C10-S11-C12 -60°; C10-S11-C12-N13 -52° | 0.00 |
| 2 | C1-C2-S5-C6 57°; C2-S5-C6-C7 -169°; N8-C9-C10-S11 92°; C9-C10-S11-C12 -61°; C10-S11-C12-N13 -51° | 0.03 |
| 3 | C1-C2-S5-C6 174°; C2-S5-C6-C7 -168°; N8-C9-C10-S11 93°; C9-C10-S11-C12 -60°; C10-S11-C12-N13 -53° | 0.08 |
| 4 | C1-C2-S5-C6 -64°; C2-S5-C6-C7 -177°; N8-C9-C10-S11 91°; C9-C10-S11-C12 -74°; C10-S11-C12-N13 -78° | 10.09 |
| 5 | C1-C2-S5-C6 -71°; C2-S5-C6-C7 -161°; N8-C9-C10-S11 113°; C9-C10-S11-C12 -63°; C10-S11-C12-N13 -78° | 11.36 |